Computed conformers (gas phase, atoms numbered as in the SMILES, hydrogens last, machine-learned potential, ±0.4 kJ/mol)

**CC(=O)NC/C=C/C(=O)CCO**

{"conformer": "1", "shape": "C1-C2-N4-C5 -176°; C2-N4-C5-C6 92°; N4-C5-C6-C7 -1°; C6-C7-C8-O9 -176°; C7-C8-C10-C11 177°; hydrogen bond O12-H···O9 2.15 Å", "delta_e_kj_per_mol": 0.0}
{"conformer": "2", "shape": "C1-C2-N4-C5 -179°; C2-N4-C5-C6 92°; N4-C5-C6-C7 -8°; C6-C7-C8-O9 -6°; C7-C8-C10-C11 -177°; hydrogen bond O12-H···O9 2.15 Å", "delta_e_kj_per_mol": 0.5}
{"conformer": "3", "shape": "C1-C2-N4-C5 177°; C2-N4-C5-C6 -81°; N4-C5-C6-C7 107°; C6-C7-C8-O9 -3°; C7-C8-C10-C11 -175°; hydrogen bond O12-H···O9 2.14 Å", "delta_e_kj_per_mol": 2.8}
{"conformer": "4", "shape": "C1-C2-N4-C5 -174°; C2-N4-C5-C6 97°; N4-C5-C6-C7 123°; C6-C7-C8-O9 2°; C7-C8-C10-C11 179°; hydrogen bond O12-H···O9 2.16 Å", "delta_e_kj_per_mol": 3.2}
{"conformer": "5", "shape": "C1-C2-N4-C5 178°; C2-N4-C5-C6 -69°; N4-C5-C6-C7 111°; C6-C7-C8-O9 -25°; C7-C8-C10-C11 -59°; hydrogen bond O12-H···O3 1.95 Å", "delta_e_kj_per_mol": 3.8}

**CC(=O)NC/C=C\C(=O)CCO**

{"conformer": "1", "shape": "C1-C2-N4-C5 173°; C2-N4-C5-C6 -73°; N4-C5-C6-C7 -74°; C6-C7-C8-O9 13°; C7-C8-C10-C11 -176°; hydrogen bond N4-H···O9 2.28 Å; hydrogen bond O12-H···O9 2.17 Å", "delta_e_kj_per_mol": 0.0}
{"conformer": "2", "shape": "C1-C2-N4-C5 180°; C2-N4-C5-C6 75°; N4-C5-C6-C7 -124°; C6-C7-C8-O9 -34°; C7-C8-C10-C11 -86°; hydrogen bond O12-H···O3 1.87 Å", "delta_e_kj_per_mol": 0.2}
{"conformer": "3", "shape": "C1-C2-N4-C5 -174°; C2-N4-C5-C6 73°; N4-C5-C6-C7 76°; C6-C7-C8-O9 -16°; C7-C8-C10-C11 -174°; hydrogen bond O12-H···O9 2.15 Å", "delta_e_kj_per_mol": 1.3}
{"conformer": "4", "shape": "C1-C2-N4-C5 174°; C2-N4-C5-C6 -77°; N4-C5-C6-C7 -74°; C6-C7-C8-O9 16°; C7-C8-C10-C11 180°; hydrogen bond N4-H···O9 2.26 Å", "delta_e_kj_per_mol": 9.6}

**CC(=O)NC/C=C\C(=O)CCc1ccccc1**

{"conformer": "1", "shape": "C1-C2-N4-C5 170°; C2-N4-C5-C6 -68°; N4-C5-C6-C7 -57°; C6-C7-C8-O9 -16°; C7-C8-C10-C11 -164°; hydrogen bond N4-H···O9 2.21 Å", "delta_e_kj_per_mol": 0.0}
{"conformer": "2", "shape": "C1-C2-N4-C5 174°; C2-N4-C5-C6 -75°; N4-C5-C6-C7 -110°; C6-C7-C8-O9 -42°; C7-C8-C10-C11 -134°", "delta_e_kj_per_mol": 2.2}
{"conformer": "3", "shape": "C1-C2-N4-C5 -175°; C2-N4-C5-C6 78°; N4-C5-C6-C7 75°; C6-C7-C8-O9 -16°; C7-C8-C10-C11 -179°; hydrogen bond N4-H···O9 2.25 Å", "delta_e_kj_per_mol": 3.1}
{"conformer": "4", "shape": "C1-C2-N4-C5 173°; C2-N4-C5-C6 -80°; N4-C5-C6-C7 -77°; C6-C7-C8-O9 24°; C7-C8-C10-C11 105°; hydrogen bond N4-H···O9 2.25 Å", "delta_e_kj_per_mol": 3.3}
{"conformer": "5", "shape": "C1-C2-N4-C5 -176°; C2-N4-C5-C6 81°; N4-C5-C6-C7 76°; C6-C7-C8-O9 -19°; C7-C8-C10-C11 -77°; hydrogen bond N4-H···O9 2.25 Å", "delta_e_kj_per_mol": 7.1}

**CC(=O)NC/C=C/C(=O)CCl**

{"conformer": "1", "shape": "C1-C2-N4-C5 177°; C2-N4-C5-C6 -80°; N4-C5-C6-C7 -127°; C6-C7-C8-O9 173°; C7-C8-C10-Cl11 -70°", "delta_e_kj_per_mol": 0.0}
{"conformer": "2", "shape": "C1-C2-N4-C5 -176°; C2-N4-C5-C6 79°; N4-C5-C6-C7 -109°; C6-C7-C8-O9 1°; C7-C8-C10-Cl11 -57°", "delta_e_kj_per_mol": 1.9}
{"conformer": "3", "shape": "C1-C2-N4-C5 176°; C2-N4-C5-C6 -77°; N4-C5-C6-C7 -119°; C6-C7-C8-O9 -174°; C7-C8-C10-Cl11 71°", "delta_e_kj_per_mol": 2.2}
{"conformer": "4", "shape": "C1-C2-N4-C5 177°; C2-N4-C5-C6 -75°; N4-C5-C6-C7 -121°; C6-C7-C8-O9 -178°; C7-C8-C10-Cl11 -178°", "delta_e_kj_per_mol": 4.0}